Bond lengths and angles, computed (isolated molecules, atoms numbered as in the SMILES, hydrogens last)

NC(=O)C[C@@](N)(O)[C@H]1CO1

bond    length (Å)
N1-C2   1.352
C2=O3   1.223
C2-C4   1.514
C4-C5   1.531
C5-N6   1.440
C5-O7   1.420
C5-C8   1.512
C8-C9   1.459
C9-O10  1.434
O10-C8  1.422

angle      value (degrees)
N1-C2-O3   121.7
N1-C2-C4   115.4
O3-C2-C4   122.9
C2-C4-C5   112.3
C4-C5-N6   109.4
C4-C5-O7   109.7
C4-C5-C8   108.7
N6-C5-O7   114.6
N6-C5-C8   109.3
O7-C5-C8   104.8
C5-C8-C9   121.8
C5-C8-O10  116.5
C9-C8-O10  59.7
C8-C9-O10  58.9

O=[N+]([O-])[C@@]1(O)CSC[C@@H]2[C@@H](O)[C@]21O

bond     length (Å)
O1=N2    1.230
N2-O3    1.209
N2-C4    1.551
C4-O5    1.366
C4-C6    1.542
C6-S7    1.834
S7-C8    1.871
C8-C9    1.493
C9-C10   1.510
C10-O11  1.379
C10-C12  1.513
C12-O13  1.398
C12-C4   1.530
C12-C9   1.515

angle      value (degrees)
O1-N2-O3   125.3
O1-N2-C4   117.1
O3-N2-C4   117.5
N2-C4-O5   108.7
N2-C4-C6   110.1
N2-C4-C12  107.7
O5-C4-C6   108.5
O5-C4-C12  114.2
C6-C4-C12  107.7
C4-C6-S7   113.7
C6-S7-C8   102.9
S7-C8-C9   103.8
C8-C9-C10  139.7
C8-C9-C12  112.4

O=[N+]([O-])[C@@]1(O)CSC[C@@H]2[C@H](O)[C@]21O

bond     length (Å)
O1=N2    1.216
N2-O3    1.221
N2-C4    1.546
C4-O5    1.369
C4-C6    1.541
C6-S7    1.834
S7-C8    1.871
C8-C9    1.493
C9-C10   1.523
C10-O11  1.374
C10-C12  1.507
C12-O13  1.398
C12-C4   1.527
C12-C9   1.512

angle      value (degrees)
O1-N2-O3   125.6
O1-N2-C4   115.9
O3-N2-C4   118.3
N2-C4-O5   108.7
N2-C4-C6   110.8
N2-C4-C12  106.5
O5-C4-C6   108.7
O5-C4-C12  115.2
C6-C4-C12  107.0
C4-C6-S7   114.3
C6-S7-C8   102.7
S7-C8-C9   104.5
C8-C9-C10  139.2
C8-C9-C12  111.4

O=S(=O)(Nc1ccnc2c1CCOCC2)[C@@H]1CCO[C@@H]2NCN[C@@H]12

bond     length (Å)
O1=S2    1.427
S2=O3    1.434
S2-N4    1.660
N4-C5    1.431
C5:C6    1.391
C6:C7    1.381
C7:N8    1.337
N8:C9    1.335
C9:C10   1.407
C10-C11  1.505
C11-C12  1.531
C12-O13  1.412
O13-C14  1.413
C14-C15  1.526
S2-C16   1.783
C16-C17  1.537
C17-C18  1.529
C18-O19  1.424
O19-C20  1.405
C20-N21  1.439
N21-C22  1.483
C22-N23  1.474
N23-C24  1.462
C10:C5   1.395
C24-C16  1.510
C15-C9   1.504
C24-C20  1.523

angle      value (degrees)
O1-S2-O3   119.2
O1-S2-N4   108.0
O1-S2-C16  109.6
O3-S2-N4   111.0
O3-S2-C16  107.8
N4-S2-C16  99.4
S2-N4-C5   115.4
N4-C5-C6   118.2
N4-C5-C10  121.8
C6-C5-C10  120.0
C5-C6-C7   118.1
C6-C7-N8   123.5
C7-N8-C9   118.0
N8-C9-C10  123.5

O=S(=O)(Nc1ccnc2c1CCOCC2)[C@@H]1CCO[C@@H]2NCN[C@H]12

bond     length (Å)
O1=S2    1.434
S2=O3    1.427
S2-N4    1.659
N4-C5    1.432
C5:C6    1.391
C6:C7    1.382
C7:N8    1.337
N8:C9    1.335
C9:C10   1.407
C10-C11  1.505
C11-C12  1.531
C12-O13  1.412
O13-C14  1.413
C14-C15  1.527
S2-C16   1.782
C16-C17  1.521
C17-C18  1.521
C18-O19  1.418
O19-C20  1.421
C20-N21  1.437
N21-C22  1.480
C22-N23  1.460
N23-C24  1.470
C10:C5   1.395
C24-C16  1.521
C15-C9   1.504
C24-C20  1.536

angle      value (degrees)
O1-S2-O3   119.4
O1-S2-N4   110.9
O1-S2-C16  106.9
O3-S2-N4   107.7
O3-S2-C16  109.0
N4-S2-C16  101.5
S2-N4-C5   114.8
N4-C5-C6   118.2
N4-C5-C10  121.9
C6-C5-C10  120.0
C5-C6-C7   118.2
C6-C7-N8   123.5
C7-N8-C9   118.0
N8-C9-C10  123.5

O=S(=O)(Nc1ccnc2c1CCOCC2)[C@@H]1CCO[C@H]2NCN[C@H]21

bond     length (Å)
O1=S2    1.426
S2=O3    1.427
S2-N4    1.652
N4-C5    1.411
C5:C6    1.396
C6:C7    1.382
C7:N8    1.334
N8:C9    1.337
C9:C10   1.403
C10-C11  1.507
C11-C12  1.532
C12-O13  1.410
O13-C14  1.414
C14-C15  1.525
S2-C16   1.789
C16-C17  1.524
C17-C18  1.517
C18-O19  1.420
O19-C20  1.400
C20-N21  1.458
N21-C22  1.473
C22-N23  1.473
N23-C24  1.466
C10:C5   1.403
C24-C16  1.527
C15-C9   1.505
C24-C20  1.538

angle      value (degrees)
O1-S2-O3   121.0
O1-S2-N4   108.6
O1-S2-C16  107.7
O3-S2-N4   104.6
O3-S2-C16  108.9
N4-S2-C16  105.0
S2-N4-C5   123.4
N4-C5-C6   121.3
N4-C5-C10  119.8
C6-C5-C10  118.9
C5-C6-C7   118.4
C6-C7-N8   124.2
C7-N8-C9   117.2
N8-C9-C10  124.0